Computed vibrations of CC(=O)CC/N=C\c1ccc([N+](=O)[O-])cc1, C11H12N2O3 (isolated molecules, harmonic)

Frequencies (harmonic, cm-1): 28, 44, 48, 58, 69, 95, 128, 136, 188, 230, 265, 296, 328, 362, 396, 420, 471, 475, 512, 540, 567, 619, 638, 682, 726, 763, 769, 813, 837, 861, 874, 888, 926, 948, 963, 990, 1026, 1034, 1036, 1065, 1109, 1123, 1132, 1201, 1203, 1218, 1242, 1269, 1322, 1345, 1377, 1386, 1392, 1406, 1414, 1442, 1449, 1473, 1486, 1492, 1533, 1583, 1646, 1650, 1701, 1773, 3034, 3044, 3048, 3088, 3093, 3105, 3114, 3165, 3186, 3203, 3233, 3235
Zero-point energy: 137.3 kcal/mol
Entropy at 298.15 K (vibrations below 60 cm^-1 counted as 60): 523.8 J/(mol K)
Rotational constants (GHz): 1.256, 0.227, 0.203